## Enthalpies of homolysis, computed (gas phase, 298.15 K, machine-learned potential, ±0.6 kcal/mol)

### N#CCOC[N+](=O)[O-]

| bond | radicals formed | enthalpy of homolysis (kcal/mol) |
| --- | --- | --- |
| C-C | [C]#N + [CH2]OC[N+](=O)[O-] | 114.5 |
| C-O | [CH2]C#N + [O]C[N+](=O)[O-] | 75.1 |
| C-O | N#CC[O] + [CH2][N+](=O)[O-] | 87.3 |
| C-H | N#C[CH]OC[N+](=O)[O-] + hydrogen atom ([H]) | 90.3 |
| C-H | N#CCO[CH][N+](=O)[O-] + hydrogen atom ([H]) | 96.5 |
| C-N | [CH2]OCC#N + O=[N+][O-] | 58.5 |

### N#Cc1ccc(COCc2ccncc2)cc1

| bond | radicals formed | enthalpy of homolysis (kcal/mol) |
| --- | --- | --- |
| C-C | [C]#N + [c]1ccc(COCc2ccncc2)cc1 | 133.6 |
| C-C | N#Cc1cc[c]cc1 + [CH2]OCc1ccncc1 | 100.6 |
| C-O | [CH2]c1ccc(C#N)cc1 + [O]Cc1ccncc1 | 72.7 |
| C-O | N#Cc1ccc(C[O])cc1 + [CH2]c1ccncc1 | 74.2 |
| C-C | [CH2]OCc1ccc(C#N)cc1 + [c]1ccncc1 | 99.7 |
| C-H | N#Cc1[c]cc(COCc2ccncc2)cc1 + hydrogen atom ([H]) | 114.4 |
| C-H | N#Cc1c[c]c(COCc2ccncc2)cc1 + hydrogen atom ([H]) | 113.6 |
| C-H | N#Cc1ccc([CH]OCc2ccncc2)cc1 + hydrogen atom ([H]) | 82.2 |
| C-H | N#Cc1ccc(CO[CH]c2ccncc2)cc1 + hydrogen atom ([H]) | 83.8 |
| C-H | N#Cc1ccc(COCc2[c]cncc2)cc1 + hydrogen atom ([H]) | 113.4 |
| C-H | N#Cc1ccc(COCc2c[c]ncc2)cc1 + hydrogen atom ([H]) | 107.2 |